Electron affinities of radicals, calculated (gas phase, 298.15 K, machine-learned potential, ±0.5 kcal/mol):

radical	anion	electron affinity (kcal/mol)
[O]Cc1cc(=O)cco1	O=c1ccoc(C[O-])c1	61.6
O=c1ccoc([S])c1	O=c1ccoc([S-])c1	74.4